Electron affinities of radicals (calculated, isolated molecules, 298.15 K, machine-learned potential, ±2 kJ/mol)

radical: anion | electron affinity (kJ/mol)
- [CH2]C(=O)OCCCCCC1CC1: [CH2-]C(=O)OCCCCCC1CC1 | 173.8
- C[C](C=O)c1ccc([N+](=O)[O-])cc1: C[C-](C=O)c1ccc([N+](=O)[O-])cc1 | 273.3
- CCc1cnc(C[NH])nc1: CCc1cnc(C[NH-])nc1 | 91.2
- [NH]C(=O)c1cc2cccc(Br)c2[nH]1: [NH-]C(=O)c1cc2cccc(Br)c2[nH]1 | 330.4
- NC(=O)C1=Cc2cccc(Br)c2[N]1: NC(=O)c1cc2cccc(Br)c2[n-]1 | 305.4
- C=CC=C[C](C=O)C(=O)O: C=CC=C[C-](C=O)C(=O)O | 293.1
- C=CC=CC(C=O)C([O])=O: C=CC=CC(C=O)C(=O)[O-] | 394.7
- C=CC[N]S(=O)(=O)COC(C)=O: C=CC[N-]S(=O)(=O)COC(C)=O | 324.8
- C=CCNS(=O)(=O)[CH]OC(C)=O: C=CCNS(=O)(=O)[CH-]OC(C)=O | 213.5
- [CH2]C(=O)OCS(=O)(=O)NCC=C: C=CCNS(=O)(=O)COC([CH2-])=O | 261.9